**Computed conformers (isolated molecules, atoms numbered as in the SMILES, hydrogens last, ±0.4 kJ/mol)**

CC(=O)Nc1nonc1C(=O)O:

conformer,shape,ΔE (kJ/mol)
1,C1-C2-N4-C5 0°; C2-N4-C5-N6 0°; N8-C9-C10-O11 180°; C9-C10-O12-H17 -180°; hydrogen bond N4-H···O11 2.14 Å,0.0
2,C1-C2-N4-C5 1°; C2-N4-C5-N6 0°; N8-C9-C10-O11 180°; C9-C10-O12-H17 0°; hydrogen bond N4-H···O11 2.19 Å; hydrogen bond O12-H···N8 2.24 Å,3.4
3,C1-C2-N4-C5 -177°; C2-N4-C5-N6 1°; N8-C9-C10-O11 -180°; C9-C10-O12-H17 -180°; hydrogen bond N4-H···O11 2.10 Å,6.1
4,C1-C2-N4-C5 179°; C2-N4-C5-N6 0°; N8-C9-C10-O11 180°; C9-C10-O12-H17 0°; hydrogen bond N4-H···O11 2.14 Å; hydrogen bond O12-H···N8 2.24 Å,6.7
5,C1-C2-N4-C5 -1°; C2-N4-C5-N6 1°; N8-C9-C10-O11 -1°; C9-C10-O12-H17 -180°,11.0

Cc1c(/C=N/c2nnon2)cc(C(=O)O)cc1/N=C/c1ncn[nH]1:

conformer,shape,ΔE (kJ/mol)
1,C2-C3-C4-N5 -180°; C4-N5-C6-N7 -1°; C11-C12-C13-O14 -179°; C12-C13-O15-H30 180°; C16-C17-N18-C19 45°,0.0
2,C2-C3-C4-N5 180°; C4-N5-C6-N7 2°; C11-C12-C13-O14 0°; C12-C13-O15-H30 180°; C16-C17-N18-C19 -45°,2.0
3,C2-C3-C4-N5 2°; C4-N5-C6-N7 -3°; C11-C12-C13-O14 180°; C12-C13-O15-H30 180°; C16-C17-N18-C19 45°,2.3

Cc1c(/C=N/c2nnon2)cc(C(=O)O)cc1/N=C\c1ncn[nH]1:

conformer,shape,ΔE (kJ/mol)
1,C2-C3-C4-N5 178°; C4-N5-C6-N7 0°; C11-C12-C13-O14 -179°; C12-C13-O15-H30 -180°; C16-C17-N18-C19 -85°,0.0
2,C2-C3-C4-N5 -178°; C4-N5-C6-N7 -149°; C11-C12-C13-O14 180°; C12-C13-O15-H30 180°; C16-C17-N18-C19 81°,4.1
3,C2-C3-C4-N5 -9°; C4-N5-C6-N7 149°; C11-C12-C13-O14 1°; C12-C13-O15-H30 -180°; C16-C17-N18-C19 -85°,5.2

Cc1c(/C=N\c2nnon2)cc(C(=O)O)cc1/N=C\c1ncn[nH]1:

conformer,shape,ΔE (kJ/mol)
1,C2-C3-C4-N5 -50°; C4-N5-C6-N7 141°; C11-C12-C13-O14 -180°; C12-C13-O15-H30 -180°; C16-C17-N18-C19 -85°,0.0
2,C2-C3-C4-N5 -118°; C4-N5-C6-N7 40°; C11-C12-C13-O14 1°; C12-C13-O15-H30 180°; C16-C17-N18-C19 -95°,0.6
3,C2-C3-C4-N5 -112°; C4-N5-C6-N7 -141°; C11-C12-C13-O14 -180°; C12-C13-O15-H30 -179°; C16-C17-N18-C19 -94°; hydrogen bond N24-H···N10 2.29 Å,1.6
4,C2-C3-C4-N5 -135°; C4-N5-C6-N7 53°; C11-C12-C13-O14 178°; C12-C13-O15-H30 -180°; C16-C17-N18-C19 88°,8.9

NC[C@]1(O)CS[C@H](OC(F)(F)F)C1:

conformer,shape,ΔE (kJ/mol)
1,H14-N1-C2-C3 91°; N1-C2-C3-O4 48°; C2-C3-O4-H18 -35°; S6-C7-O8-C9 139°; C7-O8-C9-F10 -63°; hydrogen bond O4-H···N1 2.07 Å,0.0
2,H14-N1-C2-C3 -157°; N1-C2-C3-O4 54°; C2-C3-O4-H18 -41°; S6-C7-O8-C9 87°; C7-O8-C9-F10 -56°; hydrogen bond O4-H···N1 2.17 Å,2.4
3,H14-N1-C2-C3 157°; N1-C2-C3-O4 -52°; C2-C3-O4-H18 38°; S6-C7-O8-C9 89°; C7-O8-C9-F10 66°; hydrogen bond O4-H···N1 2.14 Å,3.5
4,H14-N1-C2-C3 43°; N1-C2-C3-O4 -64°; C2-C3-O4-H18 -52°; S6-C7-O8-C9 139°; C7-O8-C9-F10 177°,12.3

NC[C@]1(O)CS[C@@H](OC(F)(F)F)C1:

conformer,shape,ΔE (kJ/mol)
1,H14-N1-C2-C3 -61°; N1-C2-C3-O4 63°; C2-C3-O4-H18 173°; S6-C7-O8-C9 -92°; C7-O8-C9-F10 174°; hydrogen bond O4-H···O8 2.16 Å,0.0
2,H14-N1-C2-C3 179°; N1-C2-C3-O4 -62°; C2-C3-O4-H18 164°; S6-C7-O8-C9 -141°; C7-O8-C9-F10 64°; hydrogen bond O4-H···O8 2.09 Å,1.7
3,H14-N1-C2-C3 -62°; N1-C2-C3-O4 63°; C2-C3-O4-H18 172°; S6-C7-O8-C9 -142°; C7-O8-C9-F10 -57°; hydrogen bond O4-H···O8 2.17 Å,2.1
4,H14-N1-C2-C3 51°; N1-C2-C3-O4 -58°; C2-C3-O4-H18 168°; S6-C7-O8-C9 -141°; C7-O8-C9-F10 -57°; hydrogen bond O4-H···O8 2.11 Å,4.3
5,H14-N1-C2-C3 -52°; N1-C2-C3-O4 57°; C2-C3-O4-H18 168°; S6-C7-O8-C9 -142°; C7-O8-C9-F10 -57°; hydrogen bond O4-H···O8 2.13 Å,4.8